## Enthalpies of isomers (calculated, isolated molecules, 298.15 K)

### C6H9NO4 (±0.9 kJ/mol)

{"isomer": "CC(=O)N[C@@H]1C[C@H](O)C(=O)O1", "enthalpy_above_the_lowest_of_these_kj_per_mol": 0}
{"isomer": "CC(=O)N[C@@H]1C[C@@H](O)C(=O)O1", "enthalpy_above_the_lowest_of_these_kj_per_mol": 2}

### C8H10N2O2 (±0.9 kJ/mol)

{"isomer": "N#CC[C@@H]1C=CCC[C@H]1[N+](=O)[O-]", "enthalpy_above_the_lowest_of_these_kj_per_mol": 0}
{"isomer": "N#CC[C@@H]1C=CCC[C@@H]1[N+](=O)[O-]", "enthalpy_above_the_lowest_of_these_kj_per_mol": 5}

### C4H10N2 (±0.7 kJ/mol)

{"isomer": "CC[C@@H]1N[C@H]1N", "enthalpy_above_the_lowest_of_these_kj_per_mol": 0}
{"isomer": "CC[C@@H]1N[C@@H]1N", "enthalpy_above_the_lowest_of_these_kj_per_mol": 2}

### C7H16OSi (±0.8 kJ/mol)

{"isomer": "CO/C=C(\\C)[Si](C)(C)C", "enthalpy_above_the_lowest_of_these_kj_per_mol": 0}
{"isomer": "CO/C=C(/C)[Si](C)(C)C", "enthalpy_above_the_lowest_of_these_kj_per_mol": 4}

### C7H6N2O3 (±0.9 kJ/mol)

{"isomer": "O=[N+]([O-])c1ccc(/C=N/O)cc1", "enthalpy_above_the_lowest_of_these_kj_per_mol": 0}
{"isomer": "O=[N+]([O-])c1ccc(/C=N\\O)cc1", "enthalpy_above_the_lowest_of_these_kj_per_mol": 10}

### C8H15NOS (±0.9 kJ/mol)

{"isomer": "C1CC[C@@H]2CSCO[C@H]2NC1", "enthalpy_above_the_lowest_of_these_kj_per_mol": 0}
{"isomer": "C1CC[C@@H]2CSCO[C@@H]2NC1", "enthalpy_above_the_lowest_of_these_kj_per_mol": 3}

### C9H7F3S (±2 kJ/mol)

{"isomer": "FC(F)(F)[C@@H]1C=C(c2cccs2)C1", "enthalpy_above_the_lowest_of_these_kj_per_mol": 0}
{"isomer": "FC(F)(F)C1=C[C@@H](c2cccs2)C1", "enthalpy_above_the_lowest_of_these_kj_per_mol": 33}

### C13H19BN2O5S2 (±1.4 kJ/mol)

{"isomer": "CO[C@@H]1c2cncnc2[C@@H](B(O)O)[C@H](CO)S[C@@]1(SC)C(C)=O", "enthalpy_above_the_lowest_of_these_kj_per_mol": 0}
{"isomer": "CO[C@@H]1c2cncnc2[C@@H](B(O)O)[C@@H](CO)S[C@]1(SC)C(C)=O", "enthalpy_above_the_lowest_of_these_kj_per_mol": 10}
{"isomer": "CO[C@@H]1c2cncnc2[C@@H](B(O)O)[C@@H](CO)S[C@@]1(SC)C(C)=O", "enthalpy_above_the_lowest_of_these_kj_per_mol": 19}